Geometry of C=Cc1cc(NC(C)=O)cc(C2CC2)n1, C12H14N2O, computed (isolated molecules, Å, at the energy minimum)

Rotational constants (GHz): 0.910, 0.364, 0.266

29
C=Cc1cc(NC(C)=O)cc(C2CC2)n1
C 0.349 2.682 -1.329
N 1.111 1.249 0.448
C -1.838 -2.984 -0.130
H 1.893 3.851 -2.416
C 2.012 0.013 2.254
C -2.882 -3.775 -0.882
H -2.414 -4.253 -1.742
C -0.688 -0.768 -0.238
O -1.237 -3.436 0.821
H -2.185 -1.469 -1.436
H -3.268 -4.546 -0.225
H 2.887 -0.991 3.877
H 0.154 4.849 -0.882
H -3.699 -3.149 -1.238
H 2.520 2.853 -1.010
C 1.059 0.103 1.136
H 2.629 0.894 2.371
N -1.620 -1.728 -0.646
C 2.156 -1.023 3.084
H 1.559 -1.921 3.001
C -0.638 0.427 -0.958
C 0.272 1.405 -0.585
H -0.336 2.767 -2.161
C 0.660 3.949 -0.570
H 0.158 -1.846 1.408
C 0.177 -0.938 0.834
H 0.818 3.830 0.491
C 1.689 3.359 -1.477
H -1.299 0.594 -1.799